**Enthalpies of isomers, computed (isolated molecules, 298.15 K)**

**C7H12S (±0.008 eV)**

isomer: ΔH relative to the lowest isomer listed (eV)
- C=C(C)[C@H]1C[C@H]1SC: 0.071
- C=C(C)[C@H]1C[C@@H]1SC: 0.000

**C4H8N2OS (±0.008 eV)**

- O/N=C/[C@H]1CSCN1: 0.000
- O/N=C\[C@H]1CSCN1: 0.015

**C4H7ClO4S (±0.02 eV)**

- CS(=O)(=O)CC(=O)OCCl: 0.427
- CS(=O)(=O)COC(=O)CCl: 0.630
- CS(=O)(=O)C[C@H](Cl)C(=O)O: 0.000
- C[S@](=O)COC(=O)OCCl: 1.032
- O=S(=O)(O)OC/C=C/CCl: 0.832
- CS(=O)(=O)CC(=O)[C@H](O)Cl: 0.633